## Computed geometry (isolated molecules, Å, at the energy minimum)

18
C6H10OS
H 1.0384 -1.3165 0.5272
C -1.1449 -1.6386 -0.7276
H 0.7547 -2.3684 -1.3591
O -0.8359 -0.5900 0.0820
C -0.3184 -2.4633 -1.3680
H -2.2181 -1.7400 -0.7939
S 1.4326 0.4268 -0.9894
C -0.4152 1.0207 2.2465
H -1.4270 0.8787 1.8986
H 0.9686 2.5468 -1.8924
C 0.6175 0.4655 1.6170
H -0.5391 1.7262 -1.4455
C 0.5212 -0.3644 0.3782
H -0.7534 -3.2579 -1.9523
C 0.4773 1.9463 -1.1312
H 1.6295 0.6172 1.9696
H -0.2578 1.6219 3.1298
H 0.4699 2.4890 -0.1893

Structure: C=CO[C@H](C=C)SC